Electron affinities of radicals, computed (gas phase, 298.15 K, from a machine-learned potential, ±0.5 kcal/mol)

radical: anion, electron affinity (kcal/mol)
[NH]CCC(F)C(=O)NCN: [NH-]CCC(F)C(=O)NCN, 26.8
NCC[C](F)C(=O)NCN: NCC[C-](F)C(=O)NCN, 35.5
NCCC(F)C(=O)[N]CN: NCCC(F)C(=O)[N-]CN, 70.3
[NH]CNC(=O)C(F)CCN: [NH-]CNC(=O)C(F)CCN, 36.8